# Computed tautomers (isolated molecules, 298.15 K, ±0.018 eV)

| tautomer A | tautomer B | ΔH (A to B) (eV) | ΔG (A to B) (eV) | B at equilibrium (%) |
| --- | --- | --- | --- | --- |
| CC(=O)C1CNCNC1 | C=C(O)C1CNCNC1 | 0.520 | 0.535 | <1 |
| CC(=O)C1CNCNC1 | CC(O)=C1CNCNC1 | 0.563 | 0.551 | <1 |